**Computed acidities of C#CCCC(=O)C(=O)CCC (isolated molecules, 298.15 K, machine-learned potential, ±2 kJ/mol)**

ion formed: atom | deprotonation enthalpy (kJ/mol)
C#CC[CH-]C(=O)C(=O)CCC: C | 1460.8
C#CCCC(=O)C(=O)[CH-]CC: C | 1463.6
[C-]#CCCC(=O)C(=O)CCC: C | 1543.5